Calculated forces (eV/Å, ±0.009) and positions (Å), distorted molecules. Atoms in the order of the SMILES, hydrogens last

**O=[N+]([O-])[C@H](Cl)CCC1CC1**

Energy above the relaxed shape: 3.285 eV

atom  Fx (eV/Å)  Fy (eV/Å)  Fz (eV/Å)  x (Å)   y (Å)   z (Å)
O1    0.716      0.919      2.016      -2.481  -0.900  -1.030
N2    -1.719     -2.489     -3.583     -2.201  -0.652  0.193
O3    -0.195     0.766      0.695      -2.903  -0.033  0.933
C4    -3.634     5.993      8.002      -0.990  -1.451  0.671
Cl5   -0.700     -2.302     0.578      -1.501  -2.650  1.716
C6    5.432      0.773      1.435      -0.353  -0.371  1.555
C7    -2.867     -2.019     2.632      0.290   0.894   0.675
C8    2.326      1.176      5.806      1.200   0.378   -0.375
C9    3.389      -4.107     -2.683     0.877   0.089   -1.698
C10   0.745      4.167      -3.878     1.564   1.330   -1.371
H11   4.051      -2.434     -6.667     -0.589  -1.621  -0.154
H12   -3.025     1.144      -1.953     0.695   -0.870  2.173
H13   0.116      -0.936     -1.515     -0.940  0.040   2.434
H14   0.425      -0.757     -1.746     0.588   1.600   1.522
H15   -0.171     0.554      -0.068     -0.581  1.314   0.183
H16   0.302      -0.701     0.142      2.069   -0.067  0.062
H17   -0.729     1.714      0.577      1.462   -0.799  -2.144
H18   -4.589     0.245      -1.406     -0.072  -0.033  -1.918
H19   0.992      -1.539     0.747      0.941   2.278   -1.562
H20   -0.864     -0.169     0.870      2.583   1.438   -1.814

**CC[C@H]1CC[C@H]1CCl**

Energy above the relaxed shape: 0.149 eV

atom  Fx (eV/Å)  Fy (eV/Å)  Fz (eV/Å)  x (Å)   y (Å)   z (Å)
C1    -0.029     -0.076     0.048      0.033   -1.908  -1.734
C2    -3.029     -1.229     1.165      0.574   -0.892  -0.738
C3    -0.069     -0.039     0.058      -0.394  0.260   -0.522
C4    -0.017     0.012      -0.019     -1.604  -0.119  0.369
C5    0.023      -0.014     -0.014     -0.866  0.489   1.582
C6    -0.022     0.000      0.000      0.022   1.268   0.584
C7    0.010      -0.006     -0.003     1.473   1.442   0.938
Cl8   0.004      -0.004     -0.007     2.359   2.261   -0.388
H9    -0.001     0.023      -0.030     -0.142  -1.440  -2.702
H10   -0.018     0.023      0.005      0.734   -2.730  -1.881
H11   -0.001     0.001      -0.015     -0.911  -2.333  -1.394
H12   -0.063     -0.037     0.028      0.775   -1.388  0.216
H13   3.212      1.320      -1.228     1.452   -0.531  -1.067
H14   0.002      0.003      -0.010     -0.636  0.713   -1.484
H15   0.007      0.008      -0.002     -1.866  -1.175  0.421
H16   0.001      -0.004     0.012      -2.494  0.453   0.113
H17   -0.008     0.009      -0.005     -0.292  -0.265  2.122
H18   -0.002     0.008      0.008      -1.446  1.068   2.296
H19   -0.002     -0.003     -0.003     -0.417  2.244   0.376
H20   -0.002     0.002      0.007      1.597   2.062   1.822
H21   0.003      0.003      0.007      1.970   0.490   1.098